# Vibrations (calculated, gas phase, harmonic)

## Cc1nc([C@H](/C=N\O/C=N\O)NCN)cs1, C8H13N5O2S

Vibrational wavenumbers, cm⁻¹: 22, 27, 34, 58, 66, 81, 98, 115, 129, 175, 206, 236, 242, 285, 306, 338, 371, 396, 412, 461, 530, 538, 554, 562, 576, 639, 675, 679, 733, 767, 787, 815, 840, 886, 887, 888, 914, 928, 972, 983, 1011, 1050, 1060, 1070, 1118, 1142, 1154, 1205, 1216, 1251, 1286, 1308, 1318, 1341, 1385, 1391, 1394, 1408, 1414, 1484, 1492, 1494, 1516, 1538, 1580, 1677, 1680, 1736, 2985, 3051, 3065, 3115, 3123, 3153, 3191, 3244, 3269, 3503, 3540, 3598, 3846
Zero-point energy: 596 kJ/mol
Entropy at 298.15 K (vibrations below 60 cm^-1 counted as 60): 559.6 J/(mol K)
Rotational constants (GHz): 0.990, 0.225, 0.205

## Cc1nc([C@H](CO)c2c(P(C)C)cc(F)c3nocc23)co1, C15H16FN2O3P

Vibrational wavenumbers, cm⁻¹: 19, 33, 42, 44, 63, 92, 100, 121, 131, 154, 172, 185, 193, 203, 207, 223, 239, 253, 270, 286, 302, 310, 320, 372, 395, 452, 501, 548, 556, 567, 596, 613, 637, 652, 677, 689, 691, 722, 725, 731, 776, 785, 804, 827, 845, 866, 886, 892, 914, 924, 941, 946, 952, 967, 994, 1011, 1053, 1072, 1086, 1115, 1135, 1141, 1166, 1178, 1211, 1229, 1297, 1305, 1312, 1320, 1330, 1339, 1345, 1370, 1386, 1408, 1425, 1436, 1452, 1464, 1468, 1477, 1478, 1482, 1488, 1494, 1503, 1566, 1599, 1627, 1636, 1679, 3014, 3030, 3033, 3061, 3066, 3097, 3117, 3118, 3129, 3129, 3130, 3171, 3197, 3287, 3297, 3750
Zero-point energy: 766 kJ/mol
Entropy at 298.15 K (vibrations below 60 cm^-1 counted as 60): 633.1 J/(mol K)
Rotational constants (GHz): 0.355, 0.203, 0.157

## Cc1nc(C(F)(F)SCF)c([P@](C)CC(N)=O)nc1Cl, C10H12ClF3N3OPS

Vibrational wavenumbers, cm⁻¹: 24, 32, 48, 57, 58, 79, 87, 109, 127, 133, 134, 157, 180, 197, 210, 220, 226, 248, 259, 290, 312, 323, 354, 381, 395, 416, 420, 429, 447, 500, 504, 529, 580, 614, 625, 648, 673, 683, 707, 729, 750, 794, 794, 834, 884, 894, 916, 941, 961, 1013, 1020, 1045, 1061, 1097, 1120, 1149, 1163, 1174, 1194, 1242, 1272, 1280, 1326, 1360, 1380, 1382, 1399, 1438, 1453, 1466, 1478, 1478, 1480, 1488, 1550, 1587, 1624, 1754, 3043, 3050, 3074, 3086, 3117, 3132, 3136, 3154, 3159, 3162, 3557, 3710
Zero-point energy: 585 kJ/mol
Entropy at 298.15 K (vibrations below 60 cm^-1 counted as 60): 646.4 J/(mol K)
Rotational constants (GHz): 0.317, 0.230, 0.159

## Cc1nc(C(N)=O)cc2c(C(C)(C)C)c(F)ccc12, C15H17FN2O

Vibrational wavenumbers, cm⁻¹: 34, 58, 82, 100, 114, 120, 165, 182, 183, 198, 232, 255, 274, 280, 287, 326, 327, 342, 376, 376, 405, 412, 428, 444, 498, 521, 546, 561, 571, 609, 616, 626, 652, 697, 699, 761, 796, 798, 811, 837, 879, 943, 948, 956, 962, 976, 987, 1004, 1031, 1058, 1058, 1068, 1098, 1118, 1159, 1180, 1206, 1239, 1244, 1261, 1277, 1338, 1362, 1383, 1399, 1410, 1410, 1427, 1440, 1450, 1473, 1489, 1496, 1496, 1499, 1502, 1510, 1521, 1531, 1535, 1595, 1625, 1637, 1658, 1758, 3040, 3040, 3043, 3047, 3105, 3106, 3107, 3120, 3146, 3158, 3160, 3161, 3208, 3225, 3286, 3597, 3748
Zero-point energy: 775 kJ/mol
Entropy at 298.15 K (vibrations below 60 cm^-1 counted as 60): 558.4 J/(mol K)
Rotational constants (GHz): 0.555, 0.300, 0.204

## Cc1nc(C(N)=O)ccc1S(=O)(=O)c1nsc2c(Br)ccnc12, C13H9BrN4O3S2

Vibrational wavenumbers, cm⁻¹: 18, 23, 40, 54, 74, 90, 106, 138, 145, 150, 178, 194, 216, 224, 243, 246, 253, 284, 295, 316, 345, 355, 412, 436, 451, 460, 501, 524, 533, 539, 549, 557, 587, 612, 613, 643, 652, 678, 724, 730, 766, 782, 799, 804, 810, 855, 888, 934, 983, 1011, 1016, 1038, 1060, 1066, 1083, 1101, 1139, 1147, 1184, 1210, 1228, 1246, 1281, 1299, 1348, 1374, 1394, 1398, 1416, 1430, 1466, 1471, 1491, 1494, 1500, 1564, 1596, 1607, 1618, 1625, 1767, 3059, 3129, 3159, 3184, 3218, 3220, 3233, 3598, 3746
Zero-point energy: 562 kJ/mol
Entropy at 298.15 K (vibrations below 60 cm^-1 counted as 60): 626.8 J/(mol K)
Rotational constants (GHz): 0.304, 0.104, 0.092

## Cc1nc(C(N)=O)n(CN)c1C[C@H]1CC[C@H](S)C1, C12H20N4OS

Vibrational wavenumbers, cm⁻¹: 27, 36, 46, 64, 67, 75, 88, 124, 142, 166, 193, 218, 235, 269, 277, 291, 302, 309, 321, 358, 366, 418, 434, 450, 462, 561, 587, 604, 621, 654, 661, 683, 688, 711, 756, 793, 805, 820, 857, 860, 873, 912, 935, 942, 956, 987, 1009, 1019, 1063, 1068, 1102, 1114, 1117, 1121, 1155, 1161, 1189, 1219, 1233, 1241, 1244, 1280, 1292, 1309, 1319, 1324, 1339, 1346, 1356, 1371, 1401, 1407, 1408, 1422, 1464, 1479, 1484, 1485, 1488, 1494, 1501, 1508, 1514, 1520, 1607, 1623, 1664, 1742, 2695, 3010, 3029, 3030, 3043, 3045, 3059, 3080, 3095, 3100, 3102, 3103, 3108, 3116, 3130, 3160, 3508, 3592, 3604, 3744
Zero-point energy: 847 kJ/mol
Entropy at 298.15 K (vibrations below 60 cm^-1 counted as 60): 591.0 J/(mol K)
Rotational constants (GHz): 0.587, 0.241, 0.204